A distorted molecule: calculated positions (Å) and forces (kJ/mol/Å, ±0.9); atoms in the order of the SMILES, hydrogens last

O=C(O)CC/C(Cl)=N\O:

Energy above the relaxed shape: 23.7 kJ/mol

atom	x (Å)	y (Å)	z (Å)	Fx (kJ/mol/Å)	Fy (kJ/mol/Å)	Fz (kJ/mol/Å)
O1	1.769	1.346	1.412	0.9	0.1	1.6
C2	0.617	1.548	1.131	-7.4	3.2	1.5
O3	-0.107	2.540	1.684	2.4	3.2	2.6
C4	-0.197	0.759	0.144	34.0	-67.0	38.2
C5	0.621	-0.459	-0.372	-100.8	369.5	-434.6
C6	-0.207	-1.124	-1.464	30.0	-28.2	77.5
Cl7	-0.139	-0.517	-3.077	8.1	4.7	23.0
N8	-0.987	-2.115	-1.288	-13.5	1.4	-14.5
O9	-1.001	-2.491	0.066	6.2	2.0	-1.4
H10	0.482	2.997	2.299	-1.2	0.5	-1.1
H11	-1.096	0.404	0.648	-4.0	7.3	3.1
H12	-0.527	1.442	-0.639	13.3	-18.3	-13.8
H13	1.517	-0.037	-0.890	-46.3	-53.3	64.6
H14	0.866	-1.101	0.355	81.0	-222.8	253.9
H15	-1.587	-3.249	0.053	-2.6	-2.3	-0.5